**Computed vibrations of C=CC[C@H](O)C(=O)COC(C)=O, C8H12O4 (gas phase, harmonic)**

Frequencies (harmonic, cm-1): 38, 48, 56, 87, 92, 107, 118, 183, 251, 261, 313, 321, 364, 398, 434, 447, 488, 566, 604, 632, 664, 733, 854, 871, 934, 954, 966, 1001, 1018, 1026, 1043, 1066, 1074, 1125, 1139, 1158, 1234, 1274, 1284, 1308, 1321, 1335, 1365, 1406, 1417, 1457, 1462, 1471, 1481, 1487, 1488, 1693, 1779, 1803, 3014, 3048, 3069, 3078, 3100, 3136, 3136, 3145, 3147, 3185, 3239, 3719
Zero-point energy: 122.2 kcal/mol
Entropy at 298.15 K (vibrations below 60 cm^-1 counted as 60): 484.6 J/(mol K)
Rotational constants (GHz): 1.283, 0.682, 0.515